# Calculated reaction thermochemistry (isolated molecules, 298.15 K, ±3 kJ/mol)

reaction	heat of reaction (kJ/mol)	ΔG (kJ/mol)
CCCC(C)(C)OC(C)=O + methane (C) ⇌ ethane (CC) + CCCC(C)(C)OC=O	40	40
CCCC(C)(C)OC(C)=O + water (O) ⇌ acetic acid (CC(=O)O) + CCCC(C)(C)O	9	2
CCCC(C)(C)OC(C)=O + chlorine (ClCl) ⇌ CC(=O)OC(C)(C)CCCCl + hydrogen chloride (Cl)	-121	-118
CCCC(C)(C)OC(C)=O + chlorine (ClCl) ⇌ CCCC(C)(C)OC(=O)CCl + hydrogen chloride (Cl)	-98	-93
COC(=O)C1CCN(C=O)C(=O)C1 + chlorine (ClCl) ⇌ COC(=O)C1(Cl)CCN(C=O)C(=O)C1 + hydrogen chloride (Cl)	-116	-112
COC(=O)C1CCN(C=O)C(=O)C1 + hydrogen peroxide (OO) ⇌ COC(=O)C1CCN(C(=O)O)C(=O)C1 + water (O)	-355	-346
COC(=O)C1CCN(C=O)C(=O)C1 + methane (C) ⇌ CC1CCN(C=O)C(=O)C1 + methyl formate (COC=O)	32	23
COC(=O)C1CCN(C=O)C(=O)C1 + water (O) ⇌ methanol (CO) + O=CN1CCC(C(=O)O)CC1=O	22	17